Computed conformers (gas phase, atoms numbered as in the SMILES, hydrogens last, ±0.4 kJ/mol)

CN(C)[C@@H]1C(=O)OC[C@@H]1c1ccc(Cl)cc1

conformer: shape, energy above the lowest (kJ/mol)
- 1: C1-N2-C4-C5 -68°; C8-C9-C10-C11 -83°, 0.0
- 2: C1-N2-C4-C5 39°; C8-C9-C10-C11 -26°, 1.5
- 3: C1-N2-C4-C5 -32°; C8-C9-C10-C11 137°, 4.1
- 4: C1-N2-C4-C5 -71°; C8-C9-C10-C11 -161°, 4.3
- 5: C1-N2-C4-C5 -171°; C8-C9-C10-C11 -40°, 6.0

CN(C)[C@@H]1C(=O)OC[C@H]1c1ccc(Cl)cc1

- 1: C1-N2-C4-C5 -79°; C8-C9-C10-C11 57°, 0.0
- 2: C1-N2-C4-C5 50°; C8-C9-C10-C11 132°, 0.6
- 3: C1-N2-C4-C5 -168°; C8-C9-C10-C11 63°, 3.7
- 4: C1-N2-C4-C5 -73°; C8-C9-C10-C11 39°, 4.0
- 5: C1-N2-C4-C5 -71°; C8-C9-C10-C11 70°, 4.3